Computed conformers of C=C[C@@H](CCO)O/C=C/SC (isolated molecules, atoms numbered as in the SMILES, hydrogens last, from a machine-learned potential, ±0.4 kJ/mol):

conformer: shape | relative energy (kJ/mol)
1: C1-C2-C3-C4 118°; C2-C3-C4-C5 178°; C3-C4-C5-O6 -76°; C4-C5-O6-H20 49°; C2-C3-O7-C8 70° | 0.00
2: C1-C2-C3-C4 98°; C2-C3-C4-C5 59°; C3-C4-C5-O6 71°; C4-C5-O6-H20 -43°; C2-C3-O7-C8 73° | 1.46
3: C1-C2-C3-C4 100°; C2-C3-C4-C5 63°; C3-C4-C5-O6 74°; C4-C5-O6-H20 -48°; C2-C3-O7-C8 74° | 2.70
4: C1-C2-C3-C4 107°; C2-C3-C4-C5 69°; C3-C4-C5-O6 -70°; C4-C5-O6-H20 179°; C2-C3-O7-C8 75° | 7.30
5: C1-C2-C3-C4 110°; C2-C3-C4-C5 -66°; C3-C4-C5-O6 -174°; C4-C5-O6-H20 -65°; C2-C3-O7-C8 75° | 7.55